Effects of one substituent (calculated, gas phase, 298.15 K, from a machine-learned potential, ±3 kJ/mol):

Bond dissociation enthalpy:

substituent: molecule; product; bond dissociation enthalpy (kJ/mol)
dimethylphosphino: CN(CP(C)C)C(=O)CCCO; C[N]CP(C)C + O=[C]CCCO; 377.4
methyl: CCN(C)C(=O)CCCO; CC[N]C + O=[C]CCCO; 383.8
H: CN(C)C(=O)CCCO; C[N]C + O=[C]CCCO; 384.3
carboxy: CN(CC(=O)O)C(=O)CCCO; C[N]CC(=O)O + O=[C]CCCO; 386.1
4-nitrophenyl: CN(Cc1ccc([N+](=O)[O-])cc1)C(=O)CCCO; C[N]Cc1ccc([N+](=O)[O-])cc1 + O=[C]CCCO; 391.0
2-furyl: CN(Cc1ccco1)C(=O)CCCO; C[N]Cc1ccco1 + O=[C]CCCO; 395.9

H: CS(=O)(=O)CNS(=O)(=O)c1ccccc1; CS(=O)(=O)CNS(=O)(=O)c1[c]cccc1 + [H]; 477.6
formyl: CS(=O)(=O)CNS(=O)(=O)c1cccc(C=O)c1; CS(=O)(=O)CNS(=O)(=O)c1[c]ccc(C=O)c1 + [H]; 478.4
acetyl: CC(=O)c1cccc(S(=O)(=O)NCS(C)(=O)=O)c1; CC(=O)c1cc[c]c(S(=O)(=O)NCS(C)(=O)=O)c1 + [H]; 478.4
ethyl: CCc1cccc(S(=O)(=O)NCS(C)(=O)=O)c1; CCc1cc[c]c(S(=O)(=O)NCS(C)(=O)=O)c1 + [H]; 479.2
isopropyl: CC(C)c1cccc(S(=O)(=O)NCS(C)(=O)=O)c1; CC(C)c1cc[c]c(S(=O)(=O)NCS(C)(=O)=O)c1 + [H]; 479.2
methyl: Cc1cccc(S(=O)(=O)NCS(C)(=O)=O)c1; Cc1cc[c]c(S(=O)(=O)NCS(C)(=O)=O)c1 + [H]; 479.4
ethynyl: C#Cc1cccc(S(=O)(=O)NCS(C)(=O)=O)c1; C#Cc1cc[c]c(S(=O)(=O)NCS(C)(=O)=O)c1 + [H]; 479.8
vinyl: C=Cc1cccc(S(=O)(=O)NCS(C)(=O)=O)c1; C=Cc1cc[c]c(S(=O)(=O)NCS(C)(=O)=O)c1 + [H]; 479.9
carboxy: CS(=O)(=O)CNS(=O)(=O)c1cccc(C(=O)O)c1; CS(=O)(=O)CNS(=O)(=O)c1[c]ccc(C(=O)O)c1 + [H]; 480.1
aminomethyl: CS(=O)(=O)CNS(=O)(=O)c1cccc(CN)c1; CS(=O)(=O)CNS(=O)(=O)c1[c]ccc(CN)c1 + [H]; 480.5
cyclopropyl: CS(=O)(=O)CNS(=O)(=O)c1cccc(C2CC2)c1; CS(=O)(=O)CNS(=O)(=O)c1[c]ccc(C2CC2)c1 + [H]; 481.0
chloro: CS(=O)(=O)CNS(=O)(=O)c1cccc(Cl)c1; CS(=O)(=O)CNS(=O)(=O)c1[c]ccc(Cl)c1 + [H]; 481.0
cyano: CS(=O)(=O)CNS(=O)(=O)c1cccc(C#N)c1; CS(=O)(=O)CNS(=O)(=O)c1[c]ccc(C#N)c1 + [H]; 481.1
methylthio: CSc1cccc(S(=O)(=O)NCS(C)(=O)=O)c1; CSc1cc[c]c(S(=O)(=O)NCS(C)(=O)=O)c1 + [H]; 481.6
bromo: CS(=O)(=O)CNS(=O)(=O)c1cccc(Br)c1; CS(=O)(=O)CNS(=O)(=O)c1[c]ccc(Br)c1 + [H]; 481.6
hydroxymethyl: CS(=O)(=O)CNS(=O)(=O)c1cccc(CO)c1; CS(=O)(=O)CNS(=O)(=O)c1[c]ccc(CO)c1 + [H]; 481.8
mercapto: CS(=O)(=O)CNS(=O)(=O)c1cccc(S)c1; CS(=O)(=O)CNS(=O)(=O)c1[c]ccc(S)c1 + [H]; 482.0
fluoro: CS(=O)(=O)CNS(=O)(=O)c1cccc(F)c1; CS(=O)(=O)CNS(=O)(=O)c1[c]ccc(F)c1 + [H]; 482.1
hydroxy: CS(=O)(=O)CNS(=O)(=O)c1cccc(O)c1; CS(=O)(=O)CNS(=O)(=O)c1[c]ccc(O)c1 + [H]; 482.2
methoxy: COc1cccc(S(=O)(=O)NCS(C)(=O)=O)c1; COc1cc[c]c(S(=O)(=O)NCS(C)(=O)=O)c1 + [H]; 482.2
nitro: CS(=O)(=O)CNS(=O)(=O)c1cccc([N+](=O)[O-])c1; CS(=O)(=O)CNS(=O)(=O)c1[c]ccc([N+](=O)[O-])c1 + [H]; 482.2
carbamoyl: CS(=O)(=O)CNS(=O)(=O)c1cccc(C(N)=O)c1; CS(=O)(=O)CNS(=O)(=O)c1[c]ccc(C(N)=O)c1 + [H]; 482.4
amino: CS(=O)(=O)CNS(=O)(=O)c1cccc(N)c1; CS(=O)(=O)CNS(=O)(=O)c1[c]ccc(N)c1 + [H]; 482.5
dimethylamino: CN(C)c1cccc(S(=O)(=O)NCS(C)(=O)=O)c1; CN(C)c1cc[c]c(S(=O)(=O)NCS(C)(=O)=O)c1 + [H]; 483.0

Deprotonation enthalpy:

substituent: molecule; product; deprotonation enthalpy (kJ/mol)
cyano: N#CC(NC(=O)c1ccccc1)c1ccccc1; N#CC([N-]C(=O)c1ccccc1)c1ccccc1; 1405.1
chloro: O=C(NC(Cl)c1ccccc1)c1ccccc1; O=C([N-]C(Cl)c1ccccc1)c1ccccc1; 1411.7
hydroxymethyl: O=C(NC(CO)c1ccccc1)c1ccccc1; O=C([N-]C(CO)c1ccccc1)c1ccccc1; 1420.7
mercapto: O=C(NC(S)c1ccccc1)c1ccccc1; O=C([N-]C(S)c1ccccc1)c1ccccc1; 1422.6
formyl: O=CC(NC(=O)c1ccccc1)c1ccccc1; O=CC([N-]C(=O)c1ccccc1)c1ccccc1; 1430.3
methylthio: CSC(NC(=O)c1ccccc1)c1ccccc1; CSC([N-]C(=O)c1ccccc1)c1ccccc1; 1430.4
fluoro: O=C(NC(F)c1ccccc1)c1ccccc1; O=C([N-]C(F)c1ccccc1)c1ccccc1; 1431.1
hydroxy: O=C(NC(O)c1ccccc1)c1ccccc1; O=C([N-]C(O)c1ccccc1)c1ccccc1; 1432.1
ethynyl: C#CC(NC(=O)c1ccccc1)c1ccccc1; C#CC([N-]C(=O)c1ccccc1)c1ccccc1; 1439.8
aminomethyl: NCC(NC(=O)c1ccccc1)c1ccccc1; NCC([N-]C(=O)c1ccccc1)c1ccccc1; 1441.4
amino: NC(NC(=O)c1ccccc1)c1ccccc1; NC([N-]C(=O)c1ccccc1)c1ccccc1; 1441.8
methoxy: COC(NC(=O)c1ccccc1)c1ccccc1; COC([N-]C(=O)c1ccccc1)c1ccccc1; 1444.6
vinyl: C=CC(NC(=O)c1ccccc1)c1ccccc1; C=CC([N-]C(=O)c1ccccc1)c1ccccc1; 1448.3
methyl: CC(NC(=O)c1ccccc1)c1ccccc1; CC([N-]C(=O)c1ccccc1)c1ccccc1; 1453.0
ethyl: CCC(NC(=O)c1ccccc1)c1ccccc1; CCC([N-]C(=O)c1ccccc1)c1ccccc1; 1454.4
H: O=C(NCc1ccccc1)c1ccccc1; O=C([N-]Cc1ccccc1)c1ccccc1; 1460.0